Heats of reaction, computed (gas phase, 298.15 K, ±0.8 kcal/mol)

| reaction | type | ΔH (kcal/mol) | Gibbs energy of reaction (kcal/mol) |
| --- | --- | --- | --- |
| CC(C)CC=Cc1cccc(C=O)c1 + O → CC(C)CCC(O)c1cccc(C=O)c1 | addition of water to the C=C bond | -6.7 | 4.9 |
| CC(C)CC=Cc1cccc(C=O)c1 + ClCl → CC(C)CC=Cc1cc(C=O)ccc1Cl + Cl | chlorination of the aromatic ring | -28.3 | -27.5 |
| CC(C)CC=Cc1cccc(C=O)c1 + O → CC(C)CC=Cc1cccc(C(O)O)c1 | hydration of the carbonyl group | -3.1 | 8.3 |
| CC(C)CC=Cc1cccc(C=O)c1 + CN → CN=Cc1cccc(C=CCC(C)C)c1 + O | imine formation with methylamine | -4.4 | -3.0 |
| CC(C)CC=Cc1cccc(C=O)c1 + O → CC(C)CC(O)Cc1cccc(C=O)c1 | addition of water to the C=C bond | -7.3 | 4.6 |
| CC(C)CC=Cc1cccc(C=O)c1 + BrBr → CC(C)CC(Br)C(Br)c1cccc(C=O)c1 | addition of bromine to the C=C bond | -25.8 | -13.3 |
| CC(C)CC=Cc1cccc(C=O)c1 + C=CC=C → CC(C)CC1CC=CCC1c1cccc(C=O)c1 | Diels-Alder reaction with 1,3-butadiene | -36.7 | -21.0 |
| CC(C)CC=Cc1cccc(C=O)c1 + C#N → CC(C)CC=Cc1cccc(C(O)C#N)c1 | addition of hydrogen cyanide to the carbonyl group | -8.2 | 3.0 |
| CC(C)CC=Cc1cccc(CN)c1 + C=CC=C → CC(C)CC1CC=CCC1c1cccc(CN)c1 | Diels-Alder reaction with 1,3-butadiene | -36.7 | -21.0 |
| CC(C)CC=Cc1cccc(CN)c1 + Cl → CC(C)CCC(Cl)c1cccc(CN)c1 | addition of hydrogen chloride to the C=C bond | -11.8 | -0.4 |
| CC(C)CC=Cc1cccc(CN)c1 + Cl → CC(C)CC(Cl)Cc1cccc(CN)c1 | addition of hydrogen chloride to the C=C bond | -13.7 | -2.2 |
| CC(C)CC=Cc1cccc(CN)c1 + ClCl → CC(C)C(Cl)C=Cc1cccc(CN)c1 + Cl | chlorination of a saturated carbon | -30.7 | -29.8 |
| CC(C)CC=Cc1cccc(CN)c1 + [H][H] → CC(C)CCCc1cccc(CN)c1 | hydrogenation of the C=C bond | -25.4 | -16.1 |
| CC(C)CC=Cc1cccc(CN)c1 + ClCl → CC(C)CC=Cc1ccc(Cl)c(CN)c1 + Cl | chlorination of the aromatic ring | -30.4 | -29.3 |
| CC(C)CC=Cc1cccc(CN)c1 + Br → CC(C)CCC(Br)c1cccc(CN)c1 | addition of hydrogen bromide to the C=C bond | -14.2 | -2.5 |
| CC(C)CC=Cc1cccc(CN)c1 + O → CC(C)CCC(O)c1cccc(CN)c1 | addition of water to the C=C bond | -7.0 | 5.0 |